Bond dissociation enthalpy by substituent, calculated (gas phase, 298.15 K, ±0.5 kcal/mol)

{"substituent": "methoxy", "molecule": "COCCC(C)C(C)C", "product": "COCC[C](C)C(C)C + [H]", "bond_dissociation_enthalpy_kcal_per_mol": 96.3}
{"substituent": "fluoro", "molecule": "CC(C)C(C)CCF", "product": "C[C](CCF)C(C)C + [H]", "bond_dissociation_enthalpy_kcal_per_mol": 96.6}
{"substituent": "methyl", "molecule": "CCCC(C)C(C)C", "product": "CCC[C](C)C(C)C + [H]", "bond_dissociation_enthalpy_kcal_per_mol": 96.5}
{"substituent": "bromo", "molecule": "CC(C)C(C)CCBr", "product": "C[C](CCBr)C(C)C + [H]", "bond_dissociation_enthalpy_kcal_per_mol": 96.6}
{"substituent": "isopropyl", "molecule": "CC(C)CCC(C)C(C)C", "product": "C[C](CCC(C)C)C(C)C + [H]", "bond_dissociation_enthalpy_kcal_per_mol": 96.6}
{"substituent": "nitro", "molecule": "CC(C)C(C)CC[N+](=O)[O-]", "product": "C[C](CC[N+](=O)[O-])C(C)C + [H]", "bond_dissociation_enthalpy_kcal_per_mol": 97.0}
{"substituent": "carbamoyl", "molecule": "CC(C)C(C)CCC(N)=O", "product": "C[C](CCC(N)=O)C(C)C + [H]", "bond_dissociation_enthalpy_kcal_per_mol": 96.5}
{"substituent": "vinyl", "molecule": "C=CCCC(C)C(C)C", "product": "C=CCC[C](C)C(C)C + [H]", "bond_dissociation_enthalpy_kcal_per_mol": 97.0}
{"substituent": "H", "molecule": "CCC(C)C(C)C", "product": "CC[C](C)C(C)C + [H]", "bond_dissociation_enthalpy_kcal_per_mol": 96.6}
{"substituent": "chloro", "molecule": "CC(C)C(C)CCCl", "product": "C[C](CCCl)C(C)C + [H]", "bond_dissociation_enthalpy_kcal_per_mol": 96.6}
{"substituent": "methylthio", "molecule": "CSCCC(C)C(C)C", "product": "CSCC[C](C)C(C)C + [H]", "bond_dissociation_enthalpy_kcal_per_mol": 96.5}
{"substituent": "trifluoromethyl", "molecule": "CC(C)C(C)CCC(F)(F)F", "product": "C[C](CCC(F)(F)F)C(C)C + [H]", "bond_dissociation_enthalpy_kcal_per_mol": 96.9}
{"substituent": "methylsulfonyl", "molecule": "CC(C)C(C)CCS(C)(=O)=O", "product": "C[C](CCS(C)(=O)=O)C(C)C + [H]", "bond_dissociation_enthalpy_kcal_per_mol": 96.7}
{"substituent": "amino", "molecule": "CC(C)C(C)CCN", "product": "C[C](CCN)C(C)C + [H]", "bond_dissociation_enthalpy_kcal_per_mol": 96.2}
{"substituent": "benzyl", "molecule": "CC(C)C(C)CCCc1ccccc1", "product": "C[C](CCCc1ccccc1)C(C)C + [H]", "bond_dissociation_enthalpy_kcal_per_mol": 96.6}
{"substituent": "formyl", "molecule": "CC(C)C(C)CCC=O", "product": "C[C](CCC=O)C(C)C + [H]", "bond_dissociation_enthalpy_kcal_per_mol": 96.9}
{"substituent": "hydroxymethyl", "molecule": "CC(C)C(C)CCCO", "product": "C[C](CCCO)C(C)C + [H]", "bond_dissociation_enthalpy_kcal_per_mol": 96.2}
{"substituent": "aminomethyl", "molecule": "CC(C)C(C)CCCN", "product": "C[C](CCCN)C(C)C + [H]", "bond_dissociation_enthalpy_kcal_per_mol": 96.2}
{"substituent": "cyclopropyl", "molecule": "CC(C)C(C)CCC1CC1", "product": "C[C](CCC1CC1)C(C)C + [H]", "bond_dissociation_enthalpy_kcal_per_mol": 96.5}
{"substituent": "ethyl", "molecule": "CCCCC(C)C(C)C", "product": "CCCC[C](C)C(C)C + [H]", "bond_dissociation_enthalpy_kcal_per_mol": 96.6}